# Calculated bond dissociation enthalpy by substituent (gas phase, 298.15 K, ±0.5 kcal/mol)

| substituent | molecule | product | bond dissociation enthalpy (kcal/mol) |
| --- | --- | --- | --- |
| phenyl | CCCC(=O)OCc1ccccc1 | CCCC([O])=O + [CH2]c1ccccc1 | 76.5 |
| carboxy | CCCC(=O)OCC(=O)O | CCCC([O])=O + [CH2]C(=O)O | 82.9 |
| mercapto | CCCC(=O)OCS | CCCC([O])=O + [CH2]S | 83.2 |
| chloro | CCCC(=O)OCCl | CCCC([O])=O + [CH2]Cl | 86.3 |
| H | CCCC(=O)OC | CCCC([O])=O + [CH3] | 87.4 |
| isopropyl | CCCC(=O)OCC(C)C | CCCC([O])=O + [CH2]C(C)C | 89.9 |
| hydroxy | CCCC(=O)OCO | CCCC([O])=O + [CH2]O | 92.9 |
| fluoro | CCCC(=O)OCF | CCCC([O])=O + [CH2]F | 93.9 |